Conformers (calculated, gas phase, atoms numbered as in the SMILES, hydrogens last, from a machine-learned potential, ±0.4 kJ/mol)

**COC(=O)[C@@]12CCC[C@H]1N[C@@H]1[C@@H](Cl)CS[C@@H]12**

conformer: shape, energy above the lowest (kJ/mol)
1: C1-O2-C3-O4 -1°; O2-C3-C5-C6 58°, 0.0
2: C1-O2-C3-O4 1°; O2-C3-C5-C6 -7°, 0.6
3: C1-O2-C3-O4 1°; O2-C3-C5-C6 178°, 3.5
4: C1-O2-C3-O4 -1°; O2-C3-C5-C6 52°; hydrogen bond N10-H···O4 2.22 Å, 5.7
5: C1-O2-C3-O4 2°; O2-C3-C5-C6 -29°, 12.6

**COC(=O)[C@@]12CCC[C@H]1N[C@@H]1[C@H](Cl)CS[C@H]12**

1: C1-O2-C3-O4 -3°; O2-C3-C5-C6 50°, 0.0
2: C1-O2-C3-O4 -4°; O2-C3-C5-C6 54°, 7.4

**CC(=O)N[C@@H]1CCC[C@@H](O)N1**

1: C1-C2-N4-C5 174°; C2-N4-C5-C6 71°; C8-C9-O10-H24 172°; N4 on C5 equatorial; O10 on C9 axial; hydrogen bond N11-H···O3 2.20 Å, 0.0
2: C1-C2-N4-C5 -179°; C2-N4-C5-C6 -81°; C8-C9-O10-H24 68°; N4 on C5 axial; O10 on C9 equatorial, 0.4
3: C1-C2-N4-C5 179°; C2-N4-C5-C6 -173°; C8-C9-O10-H24 -84°; N4 on C5 axial; O10 on C9 equatorial, 4.9
4: C1-C2-N4-C5 -170°; C2-N4-C5-C6 -73°; C8-C9-O10-H24 172°; N4 on C5 equatorial; O10 on C9 axial, 6.3
5: C1-C2-N4-C5 11°; C2-N4-C5-C6 -162°; C8-C9-O10-H24 173°; N4 on C5 equatorial; O10 on C9 axial, 6.7

**CC(=O)N[C@@H]1CCC[C@H](O)N1**

1: C1-C2-N4-C5 174°; C2-N4-C5-C6 -84°; C8-C9-O10-H24 -66°; N4 on C5 equatorial; O10 on C9 equatorial, 0.0
2: C1-C2-N4-C5 174°; C2-N4-C5-C6 -84°; C8-C9-O10-H24 73°; N4 on C5 equatorial; O10 on C9 equatorial, 10.9
3: C1-C2-N4-C5 -13°; C2-N4-C5-C6 -92°; C8-C9-O10-H24 -67°; N4 on C5 equatorial; O10 on C9 equatorial, 11.1
4: C1-C2-N4-C5 176°; C2-N4-C5-C6 -85°; C8-C9-O10-H24 -163°, 16.8
5: C1-C2-N4-C5 172°; C2-N4-C5-C6 55°; C8-C9-O10-H24 -68°; N4 on C5 equatorial; O10 on C9 equatorial, 19.0

**CC=C=CC[S@@](C)=O**

1: C3-C4-C5-S6 119°; C4-C5-S6-C7 -62°, 0.0
2: C3-C4-C5-S6 120°; C4-C5-S6-C7 -62°, 0.2
3: C3-C4-C5-S6 -111°; C4-C5-S6-C7 73°, 1.1
4: C3-C4-C5-S6 -112°; C4-C5-S6-C7 73°, 1.2
5: C3-C4-C5-S6 -118°; C4-C5-S6-C7 -175°, 3.3

**CC(C)(C)c1ncc2c(n1)C[C@@H](C(=O)O)C2**

1: C1-C2-C5-N6 -178°; C11-C12-C13-O14 107°; C12-C13-O15-H30 178°, 0.0
2: C1-C2-C5-N6 60°; C11-C12-C13-O14 16°; C12-C13-O15-H30 -178°, 0.1
3: C1-C2-C5-N6 -3°; C11-C12-C13-O14 4°; C12-C13-O15-H30 -179°, 1.5
4: C1-C2-C5-N6 -86°; C11-C12-C13-O14 118°; C12-C13-O15-H30 180°, 2.2
5: C1-C2-C5-N6 81°; C11-C12-C13-O14 113°; C12-C13-O15-H30 -1°, 22.5